# Geometry and vibrations of O[C@@H]1CSCC[C@H]1C[C@@H]1CC[C@@H]2CCCC[C@@H]21, C15H26OS (calculated, isolated molecules, Å, at the energy minimum)

Harmonic vibrations (cm^-1): 8, 40, 83, 100, 129, 148, 164, 181, 202, 223, 260, 302, 312, 344, 361, 374, 408, 424, 447, 455, 476, 503, 567, 592, 605, 656, 675, 696, 735, 783, 795, 811, 841, 844, 854, 870, 873, 913, 929, 932, 945, 962, 981, 999, 1015, 1029, 1041, 1058, 1063, 1070, 1083, 1096, 1100, 1119, 1128, 1150, 1158, 1165, 1177, 1204, 1219, 1219, 1240, 1251, 1267, 1276, 1281, 1291, 1300, 1308, 1310, 1318, 1322, 1331, 1348, 1356, 1363, 1371, 1377, 1379, 1389, 1393, 1396, 1402, 1406, 1410, 1436, 1461, 1478, 1487, 1489, 1491, 1493, 1496, 1498, 1507, 1520, 3002, 3006, 3008, 3012, 3016, 3021, 3025, 3027, 3030, 3034, 3037, 3048, 3058, 3059, 3063, 3067, 3072, 3073, 3078, 3080, 3088, 3103, 3110, 3110, 3120, 3741
Zero-point energy: 246.5 kcal/mol
Entropy at 298.15 K (vibrations below 60 cm^-1 counted as 60): 527.3 J/(mol K)
Rotational constants (GHz): 0.950, 0.199, 0.186

43
O[C@@H]1CSCC[C@H]1C[C@@H]1CC[C@@H]2CCCC[C@@H]21 C15H26OS
O -3.183 0.089 3.063
C -1.988 -0.197 2.354
C -1.040 -1.015 3.224
S -0.570 -0.114 4.721
C 0.115 1.348 3.901
C -0.896 2.000 2.967
C -1.348 1.092 1.817
C -0.206 0.855 0.820
C -0.613 0.361 -0.566
C -1.009 -1.129 -0.685
C -0.599 -1.571 -2.108
C -0.062 -0.305 -2.795
C 0.941 -0.551 -3.918
C 2.292 -1.039 -3.405
C 2.831 -0.101 -2.332
C 1.852 0.007 -1.168
C 0.487 0.525 -1.628
H -2.923 0.335 3.958
H -2.294 -0.819 1.516
H -0.143 -1.300 2.676
H -1.540 -1.922 3.559
H 0.401 2.029 4.701
H 1.023 1.059 3.371
H -0.457 2.908 2.545
H -1.764 2.310 3.552
H -2.147 1.619 1.286
H 0.309 1.812 0.691
H 0.538 0.173 1.239
H -1.464 0.965 -0.901
H -2.075 -1.274 -0.516
H -0.486 -1.720 0.070
H 0.176 -2.336 -2.061
H -1.431 -1.999 -2.665
H -0.917 0.240 -3.207
H 0.524 -1.262 -4.635
H 1.096 0.386 -4.461
H 2.996 -1.116 -4.235
H 2.195 -2.044 -2.984
H 3.802 -0.447 -1.975
H 2.987 0.892 -2.767
H 1.739 -0.982 -0.711
H 2.255 0.662 -0.395
H 0.597 1.576 -1.914